## Computed bond lengths and angles of N#Cc1ccc(C[C@H](N)O)cc1 (isolated molecules, atoms numbered as in the SMILES, hydrogens last)

bond: length (Å)
- N1#C2: 1.158
- C2-C3: 1.434
- C3:C4: 1.395
- C4:C5: 1.388
- C5:C6: 1.397
- C6-C7: 1.502
- C7-C8: 1.533
- C8-N9: 1.438
- C8-O10: 1.423
- C6:C11: 1.397
- C11:C12: 1.387
- C12:C3: 1.396

angle: value (degrees)
- N1-C2-C3: 179.9
- C2-C3-C4: 120.0
- C2-C3-C12: 120.0
- C4-C3-C12: 120.1
- C3-C4-C5: 119.6
- C4-C5-C6: 121.0
- C5-C6-C7: 120.5
- C5-C6-C11: 118.6
- C7-C6-C11: 120.8
- C6-C7-C8: 112.5
- C7-C8-N9: 110.4
- C7-C8-O10: 111.2
- N9-C8-O10: 114.6
- C6-C11-C12: 121.0